# Bond lengths and angles (computed, gas phase, atoms numbered as in the SMILES, hydrogens last)

## O[C@H]1N[C@@H]1CCl

bond	length (Å)
O1-C2	1.382
C2-N3	1.443
N3-C4	1.477
C4-C5	1.491
C5-Cl6	1.792
C4-C2	1.482
O1-H7	0.961
C2-H8	1.082
N3-H9	1.014
C4-H10	1.082
C5-H11	1.087
C5-H12	1.086

angle	value (degrees)
O1-C2-N3	116.5
O1-C2-C4	122.6
N3-C2-C4	60.7
C2-N3-C4	61.0
N3-C4-C5	119.3
N3-C4-C2	58.4
C5-C4-C2	119.1
C4-C5-Cl6	111.3

## O[C@H]1N[C@@H]1Oc1ccccc1

bond	length (Å)
O1-C2	1.382
C2-N3	1.455
N3-C4	1.471
C4-O5	1.386
O5-C6	1.374
C6:C7	1.392
C7:C8	1.386
C8:C9	1.394
C9:C10	1.387
C10:C11	1.394
C4-C2	1.467
C11:C6	1.390
O1-H12	0.961
C2-H13	1.081
N3-H14	1.014
C4-H15	1.083
C7-H16	1.080
C8-H17	1.081
C9-H18	1.080
C10-H19	1.081
C11-H20	1.080

angle	value (degrees)
O1-C2-N3	116.3
O1-C2-C4	123.1
N3-C2-C4	60.4
C2-N3-C4	60.2
N3-C4-O5	118.9
N3-C4-C2	59.4
O5-C4-C2	116.0
C4-O5-C6	116.2
O5-C6-C7	115.7
O5-C6-C11	123.5
C7-C6-C11	120.7
C6-C7-C8	119.6
C7-C8-C9	120.5
C8-C9-C10	119.4

## O[C@H]1N[C@H]1S

bond	length (Å)
O1-C2	1.377
C2-N3	1.459
N3-C4	1.476
C4-S5	1.786
C4-C2	1.483
O1-H6	0.967
C2-H7	1.079
N3-H8	1.016
C4-H9	1.080
S5-H10	1.340

angle	value (degrees)
O1-C2-N3	120.9
O1-C2-C4	121.0
N3-C2-C4	60.2
C2-N3-C4	60.7
N3-C4-S5	117.1
N3-C4-C2	59.1
S5-C4-C2	118.1

## O[C@H]1N[C@@H]1S

bond	length (Å)
O1-C2	1.381
C2-N3	1.444
N3-C4	1.480
C4-S5	1.775
C4-C2	1.480
O1-H6	0.961
C2-H7	1.081
N3-H8	1.013
C4-H9	1.080
S5-H10	1.339

angle	value (degrees)
O1-C2-N3	116.6
O1-C2-C4	122.3
N3-C2-C4	60.8
C2-N3-C4	60.8
N3-C4-S5	120.6
N3-C4-C2	58.4
S5-C4-C2	117.3

## O[C@H]1N[C@@H]1c1ccc(F)cc1

bond	length (Å)
O1-C2	1.389
C2-N3	1.455
N3-C4	1.485
C4-C5	1.484
C5:C6	1.394
C6:C7	1.390
C7:C8	1.383
C8-F9	1.344
C8:C10	1.383
C10:C11	1.390
C4-C2	1.471
C11:C5	1.393
O1-H12	0.960
C2-H13	1.084
N3-H14	1.014
C4-H15	1.083
C6-H16	1.082
C7-H17	1.080
C10-H18	1.080
C11-H19	1.081

angle	value (degrees)
O1-C2-N3	119.1
O1-C2-C4	116.0
N3-C2-C4	61.0
C2-N3-C4	60.1
N3-C4-C5	117.4
N3-C4-C2	59.0
C5-C4-C2	122.6
C4-C5-C6	119.6
C4-C5-C11	121.2
C6-C5-C11	119.2
C5-C6-C7	120.9
C6-C7-C8	118.4
C7-C8-F9	118.8
C7-C8-C10	122.3

## OC[C@H]1N[C@@H]1C1CC1

bond	length (Å)
O1-C2	1.421
C2-C3	1.501
C3-N4	1.467
N4-C5	1.476
C5-C6	1.490
C6-C7	1.500
C7-C8	1.504
C5-C3	1.475
C8-C6	1.502
O1-H9	0.957
C2-H10	1.094
C2-H11	1.094
C3-H12	1.084
N4-H13	1.015
C5-H14	1.083
C6-H15	1.082
C7-H16	1.079
C7-H17	1.079
C8-H18	1.079
C8-H19	1.080

angle	value (degrees)
O1-C2-C3	108.7
C2-C3-N4	119.5
C2-C3-C5	121.7
N4-C3-C5	60.2
C3-N4-C5	60.1
N4-C5-C6	116.2
N4-C5-C3	59.6
C6-C5-C3	121.7
C5-C6-C7	119.7
C5-C6-C8	119.1
C7-C6-C8	60.1
C6-C7-C8	60.0
C7-C8-C6	59.9